Bond strengths, computed (isolated molecules, 298.15 K, from a machine-learned potential, ±0.6 kcal/mol)

C#CC=CCOC(C=C)c1ccncc1:

| bond | radicals formed | bond dissociation enthalpy (kcal/mol) |
| --- | --- | --- |
| C-O | C#CC=CC[O] + C=C[CH]c1ccncc1 | 65.7 |
| C-O | C#CC=C[CH2] + C=CC([O])c1ccncc1 | 69.0 |
| C-H | C#CC=CCO[C](C=C)c1ccncc1 + hydrogen atom ([H]) | 76.6 |
| C-H | C#CC=C[CH]OC(C=C)c1ccncc1 + hydrogen atom ([H]) | 77.6 |
| C-C | C#CC=CCO[CH]c1ccncc1 + vinyl radical ([CH]=C) | 84.9 |
| C-C | C#CC=CCO[CH]C=C + [c]1ccncc1 | 85.4 |
| C-C | [CH]=CC#C + [CH2]OC(C=C)c1ccncc1 | 101.0 |
| C-H | C#C[C]=CCOC(C=C)c1ccncc1 + hydrogen atom ([H]) | 101.8 |
| C-H | C#CC=CCOC(C=C)c1c[c]ncc1 + hydrogen atom ([H]) | 107.4 |
| C-H | C#CC=CCOC([C]=C)c1ccncc1 + hydrogen atom ([H]) | 110.2 |
| C-H | C#CC=[C]COC(C=C)c1ccncc1 + hydrogen atom ([H]) | 111.2 |
| C-H | [CH]=CC(OCC=CC#C)c1ccncc1 + hydrogen atom ([H]) | 111.7 |
| C-H | C#CC=CCOC(C=C)c1[c]cncc1 + hydrogen atom ([H]) | 113.4 |
| C-H | [C]#CC=CCOC(C=C)c1ccncc1 + hydrogen atom ([H]) | 130.9 |
| C-C | [C]#C + [CH]=CCOC(C=C)c1ccncc1 | 139.2 |

C#CCC(C=C)OCC=CC1CC1:

| bond | radicals formed | bond dissociation enthalpy (kcal/mol) |
| --- | --- | --- |
| C-C | C#C[CH2] + C=C[CH]OCC=CC1CC1 | 60.3 |
| C-O | C#CCC([O])C=C + [CH2]C=CC1CC1 | 70.9 |
| C-O | C#CC[CH]C=C + [O]CC=CC1CC1 | 74.1 |
| C-H | C#CCC(C=C)O[CH]C=CC1CC1 + hydrogen atom ([H]) | 81.5 |
| C-H | C#CC[C](C=C)OCC=CC1CC1 + hydrogen atom ([H]) | 84.4 |
| C-H | C#C[CH]C(C=C)OCC=CC1CC1 + hydrogen atom ([H]) | 90.4 |
| C-H | C#CCC(C=C)OCC=C[C]1CC1 + hydrogen atom ([H]) | 94.8 |
| C-C | C#CCC(C=C)O[CH2] + [CH]=CC1CC1 | 97.6 |
| C-C | C#CC[CH]OCC=CC1CC1 + vinyl radical ([CH]=C) | 97.9 |
| C-H | C#CCC(C=C)OCC=[C]C1CC1 + hydrogen atom ([H]) | 106.9 |
| C-H | C#CCC(C=C)OCC=CC1[CH]C1 + hydrogen atom ([H]) | 109.0 |
| C-H | C#CCC([C]=C)OCC=CC1CC1 + hydrogen atom ([H]) | 109.5 |
| C-H | C#CCC(C=C)OC[C]=CC1CC1 + hydrogen atom ([H]) | 109.8 |
| C-C | [CH]=CCOC(C=C)CC#C + [CH]1CC1 | 110.6 |
| C-H | [CH]=CC(CC#C)OCC=CC1CC1 + hydrogen atom ([H]) | 111.4 |
| C-C | [C]#C + [CH2]C(C=C)OCC=CC1CC1 | 126.1 |
| C-H | [C]#CCC(C=C)OCC=CC1CC1 + hydrogen atom ([H]) | 133.3 |

C#CCC(C=C)OCC=Cc1ccncc1:

| bond | radicals formed | bond dissociation enthalpy (kcal/mol) |
| --- | --- | --- |
| C-C | C#C[CH2] + C=C[CH]OCC=Cc1ccncc1 | 61.9 |
| C-O | C#CCC([O])C=C + [CH2]C=Cc1ccncc1 | 68.4 |
| C-O | C#CC[CH]C=C + [O]CC=Cc1ccncc1 | 74.4 |
| C-H | C#CCC(C=C)O[CH]C=Cc1ccncc1 + hydrogen atom ([H]) | 76.3 |
| C-H | C#CC[C](C=C)OCC=Cc1ccncc1 + hydrogen atom ([H]) | 84.1 |
| C-H | C#C[CH]C(C=C)OCC=Cc1ccncc1 + hydrogen atom ([H]) | 90.4 |
| C-C | C#CC[CH]OCC=Cc1ccncc1 + vinyl radical ([CH]=C) | 97.5 |
| C-C | C#CCC(C=C)O[CH2] + [CH]=Cc1ccncc1 | 98.4 |
| C-H | C#CCC(C=C)OCC=[C]c1ccncc1 + hydrogen atom ([H]) | 104.0 |
| C-H | C#CCC(C=C)OCC=Cc1c[c]ncc1 + hydrogen atom ([H]) | 107.4 |
| C-H | C#CCC(C=C)OC[C]=Cc1ccncc1 + hydrogen atom ([H]) | 109.4 |
| C-H | C#CCC([C]=C)OCC=Cc1ccncc1 + hydrogen atom ([H]) | 109.5 |
| C-H | [CH]=CC(CC#C)OCC=Cc1ccncc1 + hydrogen atom ([H]) | 111.4 |
| C-H | C#CCC(C=C)OCC=Cc1[c]cncc1 + hydrogen atom ([H]) | 112.7 |
| C-C | [CH]=CCOC(C=C)CC#C + [c]1ccncc1 | 116.6 |
| C-C | [C]#C + [CH2]C(C=C)OCC=Cc1ccncc1 | 126.2 |
| C-H | [C]#CCC(C=C)OCC=Cc1ccncc1 + hydrogen atom ([H]) | 133.4 |

C#CCC=CCOC(C=C)B(O)O:

| bond | radicals formed | bond dissociation enthalpy (kcal/mol) |
| --- | --- | --- |
| C-O | C#CCC=CC[O] + C=C[CH]B(O)O | 68.3 |
| C-O | C#CCC=C[CH2] + C=CC([O])B(O)O | 68.4 |
| C-H | C#CCC=CCO[C](C=C)B(O)O + hydrogen atom ([H]) | 79.4 |
| C-H | C#C[CH]C=CCOC(C=C)B(O)O + hydrogen atom ([H]) | 79.7 |
| C-H | C#CCC=C[CH]OC(C=C)B(O)O + hydrogen atom ([H]) | 81.6 |
| C-B | C#CCC=CCO[CH]C=C + O[B]O | 86.8 |
| C-C | C#CCC=CCO[CH]B(O)O + vinyl radical ([CH]=C) | 89.5 |
| C-C | C#C[CH2] + [CH]=CCOC(C=C)B(O)O | 90.6 |
| C-C | [CH]=CCC#C + [CH2]OC(C=C)B(O)O | 99.0 |
| C-H | C#CCC=CCOC([C]=C)B(O)O + hydrogen atom ([H]) | 109.0 |
| C-H | C#CC[C]=CCOC(C=C)B(O)O + hydrogen atom ([H]) | 110.9 |
| C-H | C#CCC=[C]COC(C=C)B(O)O + hydrogen atom ([H]) | 111.2 |
| C-C | [C]#C + [CH2]C=CCOC(C=C)B(O)O | 111.3 |
| C-H | [CH]=CC(OCC=CCC#C)B(O)O + hydrogen atom ([H]) | 113.1 |
| O-H | C#CCC=CCOC(C=C)B([O])O + hydrogen atom ([H]) | 117.8 |
| C-H | [C]#CCC=CCOC(C=C)B(O)O + hydrogen atom ([H]) | 135.0 |
| B-O | C#CCC=CCOC([B]O)C=C + hydroxyl radical ([OH]) | 152.9 |

C#CCC=CCOC(C=C)c1ccc(N)cc1:

| bond | radicals formed | bond dissociation enthalpy (kcal/mol) |
| --- | --- | --- |
| C-O | C#CCC=CC[O] + C=C[CH]c1ccc(N)cc1 | 64.8 |
| C-O | C#CCC=C[CH2] + C=CC([O])c1ccc(N)cc1 | 72.3 |
| C-H | C#C[CH]C=CCOC(C=C)c1ccc(N)cc1 + hydrogen atom ([H]) | 78.9 |
| C-H | C#CCC=CCO[C](C=C)c1ccc(N)cc1 + hydrogen atom ([H]) | 79.0 |
| C-H | C#CCC=C[CH]OC(C=C)c1ccc(N)cc1 + hydrogen atom ([H]) | 81.6 |
| C-C | C#CCC=CCO[CH]c1ccc(N)cc1 + vinyl radical ([CH]=C) | 86.8 |
| C-C | C#CCC=CCO[CH]C=C + Nc1cc[c]cc1 | 88.1 |
| C-C | C#C[CH2] + [CH]=CCOC(C=C)c1ccc(N)cc1 | 90.4 |
| N-H | C#CCC=CCOC(C=C)c1ccc([NH])cc1 + hydrogen atom ([H]) | 90.6 |
| C-C | [CH]=CCC#C + [CH2]OC(C=C)c1ccc(N)cc1 | 99.6 |
| C-N | C#CCC=CCOC(C=C)c1cc[c]cc1 + amino radical ([NH2]) | 104.3 |
| C-H | C#CCC=[C]COC(C=C)c1ccc(N)cc1 + hydrogen atom ([H]) | 109.4 |
| C-H | C#CCC=CCOC([C]=C)c1ccc(N)cc1 + hydrogen atom ([H]) | 109.5 |
| C-H | C#CC[C]=CCOC(C=C)c1ccc(N)cc1 + hydrogen atom ([H]) | 109.5 |
| C-C | [C]#C + [CH2]C=CCOC(C=C)c1ccc(N)cc1 | 110.2 |
| C-H | [CH]=CC(OCC=CCC#C)c1ccc(N)cc1 + hydrogen atom ([H]) | 111.5 |
| C-H | C#CCC=CCOC(C=C)c1[c]cc(N)cc1 + hydrogen atom ([H]) | 112.9 |
| C-H | C#CCC=CCOC(C=C)c1c[c]c(N)cc1 + hydrogen atom ([H]) | 112.9 |
| C-H | [C]#CCC=CCOC(C=C)c1ccc(N)cc1 + hydrogen atom ([H]) | 133.3 |

C#CCC=CCOC(C=C)c1ccncc1:

| bond | radicals formed | bond dissociation enthalpy (kcal/mol) |
| --- | --- | --- |
| C-O | C#CCC=CC[O] + C=C[CH]c1ccncc1 | 65.0 |
| C-O | C#CCC=C[CH2] + C=CC([O])c1ccncc1 | 73.3 |
| C-H | C#CCC=CCO[C](C=C)c1ccncc1 + hydrogen atom ([H]) | 76.7 |
| C-H | C#C[CH]C=CCOC(C=C)c1ccncc1 + hydrogen atom ([H]) | 78.8 |
| C-H | C#CCC=C[CH]OC(C=C)c1ccncc1 + hydrogen atom ([H]) | 81.8 |
| C-C | C#CCC=CCO[CH]c1ccncc1 + vinyl radical ([CH]=C) | 85.2 |
| C-C | C#CCC=CCO[CH]C=C + [c]1ccncc1 | 86.3 |
| C-C | C#C[CH2] + [CH]=CCOC(C=C)c1ccncc1 | 90.4 |
| C-C | [CH]=CCC#C + [CH2]OC(C=C)c1ccncc1 | 99.5 |
| C-H | C#CCC=CCOC(C=C)c1c[c]ncc1 + hydrogen atom ([H]) | 107.5 |
| C-H | C#CC[C]=CCOC(C=C)c1ccncc1 + hydrogen atom ([H]) | 109.7 |
| C-H | C#CCC=[C]COC(C=C)c1ccncc1 + hydrogen atom ([H]) | 109.8 |
| C-H | C#CCC=CCOC([C]=C)c1ccncc1 + hydrogen atom ([H]) | 110.2 |
| C-C | [C]#C + [CH2]C=CCOC(C=C)c1ccncc1 | 110.6 |
| C-H | [CH]=CC(OCC=CCC#C)c1ccncc1 + hydrogen atom ([H]) | 111.8 |
| C-H | C#CCC=CCOC(C=C)c1[c]cncc1 + hydrogen atom ([H]) | 113.9 |
| C-H | [C]#CCC=CCOC(C=C)c1ccncc1 + hydrogen atom ([H]) | 133.5 |